Computed bonds broken and formed (gas phase, 298.15 K, bond dissociation enthalpies in kJ/mol, machine-learned potential, ±2 kJ/mol):

NCC(O)CCO + methane (C) → CC(O)(CN)CCO + hydrogen ([H][H])
Broken: C-H in NCC(O)CCO 400.5, C-H in methane (C) 438.0
Formed: C-C in CC(O)(CN)CCO 364.3, H-H in hydrogen ([H][H]) 435.4
ΔH = 838.5 - 799.7 = 38.8 kJ/mol

CC(=O)c1cc(C)on1 + chloromethane (CCl) → ethane (CC) + CC(=O)c1cc(Cl)on1
Broken: C-C in CC(=O)c1cc(C)on1 475.2, C-Cl in chloromethane (CCl) 349.7
Formed: C-C in ethane (CC) 376.5, C-Cl in CC(=O)c1cc(Cl)on1 417.2
ΔH = 824.9 - 793.7 = 31.2 kJ/mol

CC(CCN)C1CC1 + bromine (BrBr) → NCBr + CC(CBr)C1CC1
Broken: C-C in CC(CCN)C1CC1 343.5, Br-Br in bromine (BrBr) 192.5
Formed: C-Br in NCBr 285.1, C-Br in CC(CBr)C1CC1 300.8
ΔH = 536.0 - 585.9 = -49.9 kJ/mol

ONCCn1cnnc1 + hydrogen peroxide (OO) → OCn1cnnc1 + OCNO
Broken: C-C in ONCCn1cnnc1 344.0, O-O in hydrogen peroxide (OO) 209.5
Formed: C-O in OCn1cnnc1 381.0, C-O in OCNO 399.7
ΔH = 553.5 - 780.7 = -227.2 kJ/mol